# Reaction enthalpies from bond strengths (computed, isolated molecules, 298.15 K, bond dissociation enthalpies in kcal/mol, ±0.6 kcal/mol)

Cc1ccc(C=CC=NC2CO2)cc1 + methane (C) -> CC=Cc1ccc(C)cc1 + C=NC1CO1
Broken: C-C in Cc1ccc(C=CC=NC2CO2)cc1 108.8, C-H in methane (C) 104.7
Formed: C-C in CC=Cc1ccc(C)cc1 101.4, C-H in C=NC1CO1 99.6
ΔH = 213.5 - 201.0 = 12.5 kcal/mol

O=CCC=CCOP(=O)(O)O + hydrogen bromide (Br) -> O=CBr + CC=CCOP(=O)(O)O
Broken: C-C in O=CCC=CCOP(=O)(O)O 74.6, Br-H in hydrogen bromide (Br) 87.2
Formed: C-Br in O=CBr 67.7, C-H in CC=CCOP(=O)(O)O 88.1
ΔH = 161.8 - 155.8 = 6.0 kcal/mol